Computed forces (±0.009 eV/Å), one bond to hydrogen stretched or pressed. Atoms in the order of the SMILES, hydrogens last

molecule,bond,relaxed length (Å),length (Å),"force on H, away from its neighbour (eV/Å)",energy above the relaxed shape (eV)
COc1ccc([C@@H]2C[C@@H]2c2ccc(F)cc2)cc1,C5–H23,1.083,0.996,3.887,0.155
C#CCc1cc([C@@H]2CO2)n[nH]1,N11–H19,1.004,0.883,8.374,0.444
O=CC[C@@H](Cl)CC(=O)O,C3–H11,1.093,1.421,-4.387,0.976
C=C[C@@H](O)OC/C=C/SC,C2–H13,1.081,0.951,6.703,0.384
OCCBCl,C2–H8,1.088,1.414,-4.436,0.984
O=C(O)CN1CC1,C6–H12,1.081,1.189,-2.723,0.162